Computed positions (Å), relaxed molecules. Atoms in the order of the SMILES, hydrogens last

## COc1ccc([C@H]2CC[C@H](CC(=O)O)C2=O)cc1

C10 [C@H]: H29, C11, C15 anticlockwise seen from C9

34
COc1ccc([C@H]2CC[C@H](CC(=O)O)C2=O)cc1
C -1.600 -5.209 2.274
O -1.117 -4.001 2.825
C -0.937 -2.964 1.963
C -0.456 -1.780 2.531
C -0.236 -0.672 1.736
C -0.487 -0.704 0.360
C -0.262 0.509 -0.490
C -1.186 1.706 -0.228
C -0.442 2.898 -0.843
C 1.017 2.643 -0.461
C 2.098 3.252 -1.330
C 2.079 2.716 -2.736
O 1.376 1.826 -3.141
O 2.971 3.350 -3.519
C 1.133 1.120 -0.378
O 2.169 0.525 -0.228
C -0.959 -1.888 -0.187
C -1.190 -3.018 0.598
H -2.588 -5.073 1.829
H -1.667 -5.909 3.100
H -0.914 -5.601 1.520
H -0.256 -1.759 3.592
H 0.150 0.232 2.192
H -0.348 0.236 -1.547
H -2.180 1.560 -0.646
H -1.297 1.847 0.851
H -0.553 2.880 -1.926
H -0.807 3.855 -0.476
H 1.175 2.991 0.566
H 3.083 3.022 -0.920
H 2.020 4.339 -1.375
H 2.917 2.931 -4.388
H -1.152 -1.942 -1.251
H -1.556 -3.920 0.132

## COC(=O)[C@H]1C[C@H]1CO

19
COC(=O)[C@H]1C[C@H]1CO
C -2.854 -1.201 -0.777
O -1.699 -0.498 -1.250
C -0.848 -0.114 -0.291
O -1.051 -0.340 0.884
C 0.316 0.590 -0.859
C 0.927 1.746 -0.095
C 1.685 0.476 -0.205
C 1.961 -0.389 1.014
O 1.340 0.041 2.202
H -3.424 -0.575 -0.095
H -3.435 -1.431 -1.663
H -2.557 -2.110 -0.263
H 0.297 0.660 -1.935
H 0.497 1.954 0.874
H 1.232 2.602 -0.674
H 2.485 0.455 -0.934
H 3.033 -0.353 1.205
H 1.701 -1.429 0.791
H 0.392 -0.084 2.070